Computed tautomers (gas phase, 298.15 K, ±0.016 to 0.04 eV)

tautomer A	tautomer B	ΔH (A to B) (eV)	ΔG (A to B) (eV)
CC(=O)COC(c1nnns1)(C(F)(F)F)C1(C=O)CC1(N)O	C=C(O)COC(c1nnns1)(C(F)(F)F)C1(C=O)CC1(N)O	0.640	0.677
CC(=O)COC(c1nnns1)(C(F)(F)F)C1(C=O)CC1(N)O	CC(O)=COC(c1nnns1)(C(F)(F)F)C1(C=O)CC1(N)O	0.307	0.323
CC(C)c1nc[nH]n1	CC(C)=C1N=CNN1	1.423	1.407
CC(C)c1nc[nH]n1	CC(C)=C1NC=NN1	1.255	1.191
CC(C)c1nc[nH]n1	CC(C)c1nnc[nH]1	0.258	0.253
CC(C)c1nc[nH]n1	CC(C)c1ncn[nH]1	-0.009	-0.010
C=CC=C(CCO)C(=O)C(N)=O	C=CC=C(CCO)C(=O)C(=N)O	0.567	0.570